Bonds broken and formed (calculated, gas phase, 298.15 K, bond dissociation enthalpies in kcal/mol, from a machine-learned potential, ±0.5 kcal/mol)

BrCCc1ccncc1 + ammonia (N) -> Nc1cnccc1CCBr + hydrogen ([H][H])
Broken: C-H in BrCCc1ccncc1 113.1, N-H in ammonia (N) 107.2
Formed: C-N in Nc1cnccc1CCBr 104.8, H-H in hydrogen ([H][H]) 104.1
ΔH = 220.3 - 208.9 = 11.4 kcal/mol